**Geometry of CNC#Cc1sc2ccccc2c1C(=O)c1ccccc1, C18H13NOS (calculated, isolated molecules, Å, at the energy minimum)**

Rotational constants (GHz): 0.477, 0.206, 0.155

34
CNC#Cc1sc2ccccc2c1C(=O)c1ccccc1 C18H13NOS
H -1.641 -0.672 -0.508
S 1.446 -1.691 2.020
C -0.347 1.550 0.416
H -1.090 1.760 5.562
H -1.042 2.203 3.131
N 1.872 -1.400 -3.002
C 0.685 -0.968 4.610
H 1.171 -1.844 5.015
C 0.034 -0.067 5.434
C -0.843 1.267 -0.964
C 1.549 -1.166 -1.723
H 0.012 -0.240 6.500
O -0.394 2.686 0.858
C -0.576 1.320 3.539
C 0.698 -0.713 3.238
C 0.073 0.417 2.682
C 2.040 -2.792 -3.410
C -0.677 2.244 -1.944
C 0.901 -0.628 0.758
H 1.345 -0.833 -3.649
C -2.003 -0.126 -2.554
C -1.812 0.840 -3.538
H -2.191 0.676 -4.537
C 1.274 -0.917 -0.569
H 2.406 -2.812 -4.432
H 2.782 -3.255 -2.766
H -1.006 2.779 -3.994
C -1.146 2.025 -3.232
C -1.509 0.082 -1.272
H -2.534 -1.038 -2.786
H -0.179 3.167 -1.681
C -0.591 1.068 4.899
H 1.111 -3.361 -3.345
C 0.182 0.442 1.243